Computed isomers of C7H10O3 (isolated molecules, 298.15 K, from a machine-learned potential, ±0.5 kcal/mol):

isomer               ΔH relative to the lowest isomer listed (kcal/mol)
COC(=O)CC(=O)C1CC1   7.6
C=C(C)C(=O)CC(=O)OC  0.0
C=C(C)C(=O)CC(=O)CO  8.6
C=C/C=C(\O)C(=O)CCO  12.6